## Calculated conformers (gas phase, atoms numbered as in the SMILES, hydrogens last, machine-learned potential, ±0.1 kcal/mol)

### O=C(OC1CCCC1)[C@@H]1CC[C@H]2CCCCC[C@H]21

{"conformer": "1", "shape": "O1-C2-O3-C4 5°; C2-O3-C4-C5 -171°; O1-C2-C9-C10 20°", "delta_e_kcal_per_mol": 0.00}
{"conformer": "2", "shape": "O1-C2-O3-C4 3°; C2-O3-C4-C5 -169°; O1-C2-C9-C10 37°", "delta_e_kcal_per_mol": 0.00}
{"conformer": "3", "shape": "O1-C2-O3-C4 1°; C2-O3-C4-C5 -164°; O1-C2-C9-C10 65°", "delta_e_kcal_per_mol": 1.10}
{"conformer": "4", "shape": "O1-C2-O3-C4 0°; C2-O3-C4-C5 -164°; O1-C2-C9-C10 106°", "delta_e_kcal_per_mol": 1.30}
{"conformer": "5", "shape": "O1-C2-O3-C4 0°; C2-O3-C4-C5 -79°; O1-C2-C9-C10 -134°", "delta_e_kcal_per_mol": 1.64}

### O=C(OC1CCCC1)[C@@H]1CC[C@@H]2CCCCO[C@H]21

{"conformer": "1", "shape": "O1-C2-O3-C4 6°; C2-O3-C4-C5 80°; O1-C2-C9-C10 14°", "delta_e_kcal_per_mol": 0.00}
{"conformer": "2", "shape": "O1-C2-O3-C4 -1°; C2-O3-C4-C5 -164°; O1-C2-C9-C10 93°", "delta_e_kcal_per_mol": 0.59}
{"conformer": "3", "shape": "O1-C2-O3-C4 8°; C2-O3-C4-C5 -172°; O1-C2-C9-C10 35°", "delta_e_kcal_per_mol": 0.64}
{"conformer": "4", "shape": "O1-C2-O3-C4 0°; C2-O3-C4-C5 171°; O1-C2-C9-C10 87°", "delta_e_kcal_per_mol": 1.00}
{"conformer": "5", "shape": "O1-C2-O3-C4 -3°; C2-O3-C4-C5 169°; O1-C2-C9-C10 -122°", "delta_e_kcal_per_mol": 1.13}

### O=C(OC1CCCC1)[C@@H]1CC[C@H]2CCCCO[C@@H]21

{"conformer": "1", "shape": "O1-C2-O3-C4 7°; C2-O3-C4-C5 -171°; O1-C2-C9-C10 16°", "delta_e_kcal_per_mol": 0.00}
{"conformer": "2", "shape": "O1-C2-O3-C4 5°; C2-O3-C4-C5 75°; O1-C2-C9-C10 36°", "delta_e_kcal_per_mol": 0.86}
{"conformer": "3", "shape": "O1-C2-O3-C4 3°; C2-O3-C4-C5 163°; O1-C2-C9-C10 38°", "delta_e_kcal_per_mol": 1.87}
{"conformer": "4", "shape": "O1-C2-O3-C4 5°; C2-O3-C4-C5 -171°; O1-C2-C9-C10 39°", "delta_e_kcal_per_mol": 1.98}
{"conformer": "5", "shape": "O1-C2-O3-C4 4°; C2-O3-C4-C5 -165°; O1-C2-C9-C10 44°", "delta_e_kcal_per_mol": 2.02}